**Computed heats of reaction (isolated molecules, 298.15 K, ±0.02 to 0.05 eV)**

reaction	type	reaction enthalpy (eV)
O=C(O)n1ncnn1 + nitric acid, O[N+](=O)[O-] -> O=C(O)n1nnc([N+](=O)[O-])n1 + water, O	nitration of the aromatic ring with nitric acid	-0.661
O=C(O)C=CC(=O)CCF + hydrogen cyanide, C#N -> N#CC(O)(C=CC(=O)O)CCF	addition of hydrogen cyanide to the carbonyl group	-0.428
CS(=O)CCCCO + methane, C -> 1-butanol, CCCCO + dimethyl sulfoxide, CS(C)=O	exchange of groups with methane	0.288
O=C1CC(F)CCN1CO + chlorine, ClCl -> O=C1C(Cl)C(F)CCN1CO + hydrogen chloride, Cl	chlorination of a saturated carbon	-1.112
CCN=CCC(F)(F)F + chlorine, ClCl -> FC(F)(F)CC=NCCCl + hydrogen chloride, Cl	chlorination of a saturated carbon	-1.234
CS(=O)(=O)C1CC(C(=O)O)C(=O)O1 -> CS(=O)(=O)C1CCC(=O)O1 + carbon dioxide, O=C=O	loss of carbon dioxide	-0.382
CSC(O)C=CC(=O)Cc1ccccc1 + hydrogen bromide, Br -> CSC(O)CC(Br)C(=O)Cc1ccccc1	addition of hydrogen bromide to the C=C bond	-0.602
CC#CCC(=N)OCOc1ccccc1 + chlorine, ClCl -> CC#CCC(=N)OCOc1ccccc1Cl + hydrogen chloride, Cl	chlorination of the aromatic ring	-1.190
C=CCC=CC(OC=C)C(C)C + hydrogen chloride, Cl -> C=CCC=CC(OCCCl)C(C)C	addition of hydrogen chloride to the C=C bond	-0.459
O=Cc1ccc(S)cc1 + methylamine, CN -> CN=Cc1ccc(S)cc1 + water, O	imine formation with methylamine	-0.221
NS(=O)(=O)C1C2CCCCC2(NO)N1C(=O)COC(F)(F)F + chlorine, ClCl -> NS(=O)(=O)C1C2CCCCC2(NO)N1C(=O)C(Cl)OC(F)(F)F + hydrogen chloride, Cl	chlorination of a saturated carbon	-0.966
C=C(C)CCN=[N+]=[N-] + chlorine, ClCl -> C=C(C)CC(Cl)N=[N+]=[N-] + hydrogen chloride, Cl	chlorination of a saturated carbon	-1.338